Deprotonation enthalpies of C#CC=CCC(C)=O, calculated (isolated molecules, 298.15 K, machine-learned potential, ±1.9 kJ/mol)

ion formed	atom	deprotonation enthalpy (kJ/mol)
C#CC=C[CH-]C(C)=O	C	1439
C#CC=CCC([CH2-])=O	C	1514
[C-]#CC=CCC(C)=O	C	1527